**Isomers, calculated (isolated molecules, 298.15 K, ±0.4 kcal/mol)**

**C6H11ClO2S**

isomer: enthalpy above the lowest of these (kcal/mol)
C=C[C@@H](Cl)CCS(C)(=O)=O: 4.1
OCCCC(=S)OCCCl: 0.0

**C7H10OS**

C[S@@](=O)C#CCC1CC1: 69.9
C#C[C@@H]1CC[C@H]1[S@](C)=O: 58.5
C=CCC#CC[S@@](C)=O: 56.4
CC#C/C=C(\C)[S@@](C)=O: 48.1
C=CC1=C[C@@H]([S@](C)=O)C1: 47.0
O=C[C@@H](/C=C\S)C1CC1: 27.9
C=CCCC(=S)C(C)=O: 14.7
COCCc1cccs1: 4.3
CSCCc1ccco1: 2.7
CCOCc1cccs1: 2.2
C=C[C@@H]1CC[C@H](S)C1=O: 1.1
CC(C)Oc1cccs1: 0.0

**C14H20N4O2**

C=CN1CC[C@@H](NC(=O)N[C@@H]2Cc3occc3CN2)C1: 1.6
C=CN1CC[C@@H](NC(=O)N[C@H]2Cc3occc3CN2)C1: 0.0

**C11H18F3NO2**

N[C@@H]1CCCC[C@@H]2C[C@H](OC(F)(F)F)O[C@@H]2C1: 3.4
N[C@@H]1CCCC[C@H]2C[C@@H](OC(F)(F)F)O[C@@H]2C1: 2.2
N[C@@H]1CCCC[C@@H]2C[C@H](OC(F)(F)F)O[C@H]2C1: 1.3
N[C@@H]1CCCC[C@@H]2C[C@@H](OC(F)(F)F)O[C@@H]2C1: 0.0